**Bond lengths and angles, computed (gas phase, atoms numbered as in the SMILES, hydrogens last)**

CCNC(=O)[C@]12CCN[C@@H]1NCC[C@@H](C(F)F)C2

bond: length (Å)
C1-C2: 1.521
C2-N3: 1.451
N3-C4: 1.350
C4=O5: 1.225
C4-C6: 1.531
C6-C7: 1.549
C7-C8: 1.545
C8-N9: 1.469
N9-C10: 1.457
C10-N11: 1.436
N11-C12: 1.460
C12-C13: 1.532
C13-C14: 1.537
C14-C15: 1.510
C15-F16: 1.368
C15-F17: 1.361
C14-C18: 1.540
C10-C6: 1.550
C18-C6: 1.525
C1-H19: 1.090
C1-H20: 1.088
C1-H21: 1.089
C2-H22: 1.089
C2-H23: 1.089
N3-H24: 1.014
C7-H25: 1.088
C7-H26: 1.090
C8-H27: 1.093
C8-H28: 1.089
N9-H29: 1.011
C10-H30: 1.102
N11-H31: 1.014
C12-H32: 1.090
C12-H33: 1.090
C13-H34: 1.092
C13-H35: 1.093
C14-H36: 1.090
C15-H37: 1.091
C18-H38: 1.091
C18-H39: 1.094

angle: value (degrees)
C1-C2-N3: 112.4
C2-N3-C4: 121.1
N3-C4-O5: 122.5
N3-C4-C6: 116.3
O5-C4-C6: 121.2
C4-C6-C7: 108.5
C4-C6-C10: 114.9
C4-C6-C18: 110.2
C7-C6-C10: 100.4
C7-C6-C18: 111.2
C10-C6-C18: 111.3
C6-C7-C8: 106.1
C7-C8-N9: 104.6
C8-N9-C10: 105.9

CCNC(=O)OB(O)c1nnnn1/C=N\O

bond: length (Å)
C1-C2: 1.519
C2-N3: 1.454
N3-C4: 1.335
C4=O5: 1.219
C4-O6: 1.364
O6-B7: 1.380
B7-O8: 1.339
B7-C9: 1.567
C9:N10: 1.323
N10:N11: 1.349
N11:N12: 1.289
N12:N13: 1.348
N13-C14: 1.416
C14=N15: 1.276
N15-O16: 1.364
N13:C9: 1.358
C1-H17: 1.088
C1-H18: 1.089
C1-H19: 1.089
C2-H20: 1.088
C2-H21: 1.088
N3-H22: 1.004
O8-H23: 0.977
C14-H24: 1.077
O16-H25: 0.976

angle: value (degrees)
C1-C2-N3: 112.5
C2-N3-C4: 121.5
N3-C4-O5: 125.4
N3-C4-O6: 110.8
O5-C4-O6: 123.7
C4-O6-B7: 121.4
O6-B7-O8: 125.0
O6-B7-C9: 114.6
O8-B7-C9: 120.4
B7-C9-N10: 125.0
B7-C9-N13: 127.6
N10-C9-N13: 107.3
C9-N10-N11: 107.0
N10-N11-N12: 110.5

CCNC(=O)c1c(/C=N/O)nc2snnc2c1/C=N/c1ccc[nH]1

bond: length (Å)
C1-C2: 1.521
C2-N3: 1.449
N3-C4: 1.349
C4=O5: 1.216
C4-C6: 1.513
C6:C7: 1.422
C7-C8: 1.471
C8=N9: 1.275
N9-O10: 1.389
C7:N11: 1.335
N11:C12: 1.331
C12:S13: 1.713
S13:N14: 1.709
N14:N15: 1.275
N15:C16: 1.376
C16:C17: 1.409
C17-C18: 1.464
C18=N19: 1.281
N19-C20: 1.372
C20:C21: 1.388
C21:C22: 1.411
C22:C23: 1.382
C23:N24: 1.359
C17:C6: 1.395
N24:C20: 1.371
C16:C12: 1.396
C1-H25: 1.090
C1-H26: 1.090
C1-H27: 1.088
C2-H28: 1.089
C2-H29: 1.089
N3-H30: 1.003
C8-H31: 1.085
O10-H32: 0.961
C18-H33: 1.089
C21-H34: 1.076
C22-H35: 1.076
C23-H36: 1.075
N24-H37: 1.005

angle: value (degrees)
C1-C2-N3: 112.9
C2-N3-C4: 120.9
N3-C4-O5: 124.0
N3-C4-C6: 114.8
O5-C4-C6: 121.2
C4-C6-C7: 120.0
C4-C6-C17: 120.8
C7-C6-C17: 119.1
C6-C7-C8: 123.7
C6-C7-N11: 124.4
C8-C7-N11: 111.9
C7-C8-N9: 120.9
C8-N9-O10: 110.8
C7-N11-C12: 115.7